## Calculated conformers of O=C(C1CCC1)[C@@]12NCOC[C@H]1CCCC[C@@H]2OC(F)(F)F (isolated molecules, atoms numbered as in the SMILES, hydrogens last, machine-learned potential, ±0.1 kcal/mol)

conformer: shape | ΔE (kcal/mol)
1: O1-C2-C3-C4 66°; O1-C2-C7-N8 -129°; C16-C17-O18-C19 102°; C17-O18-C19-F20 65°; C2 on C7 axial; C17 on C7 equatorial; C13 on C12 equatorial | 0.00
2: O1-C2-C3-C4 54°; O1-C2-C7-N8 -125°; C16-C17-O18-C19 101°; C17-O18-C19-F20 66°; C2 on C7 axial; C17 on C7 equatorial; C13 on C12 equatorial | 1.22
3: O1-C2-C3-C4 21°; O1-C2-C7-N8 -119°; C16-C17-O18-C19 98°; C17-O18-C19-F20 63°; C2 on C7 axial; C17 on C7 equatorial; C13 on C12 equatorial | 2.07
4: O1-C2-C3-C4 -14°; O1-C2-C7-N8 26°; C16-C17-O18-C19 98°; C17-O18-C19-F20 65° | 6.07